Geometry, computed (gas phase, Å, at the energy minimum)

36
C9H20FNO3SSi
H 0.82 3.35 -0.27
O 2.62 0.06 1.60
H 3.55 0.08 3.45
H 1.38 2.81 -1.85
H 0.48 -3.24 0.29
H -1.94 2.35 0.80
C 1.33 -0.13 2.10
H -2.16 -2.04 -1.70
H -3.48 -2.07 0.76
C -1.01 0.84 -2.80
H 3.58 -1.48 2.59
H 0.01 -1.49 -1.41
H -0.48 0.58 1.66
H 4.58 -0.12 2.01
H -1.72 0.01 -2.75
C -0.04 -1.24 -0.34
F -1.75 -3.49 -0.40
C -2.16 1.94 -0.19
H -2.72 2.70 -0.74
O -3.49 -2.08 -0.20
H 1.25 0.23 3.13
C 0.40 0.21 -0.15
C 0.49 3.02 -1.26
H 1.85 -2.16 0.02
C 0.84 -2.22 0.42
N 0.45 0.63 1.26
O -1.41 -1.32 0.08
H -1.46 1.62 -3.41
Si -0.59 1.51 -1.10
H -2.80 1.07 -0.06
H -0.04 3.84 -1.74
C -2.20 -2.19 -0.62
S 0.88 -1.92 2.20
C 3.64 -0.40 2.47
H 1.43 0.28 -0.52
H -0.12 0.48 -3.32
SMILES: CO[C@H]1N[C@H]([Si](C)(C)C)[C@H](O[C@H](O)F)CS1

36
C9H20FNO3SSi
O -3.07 1.53 2.47
C 2.70 0.57 -0.35
N 1.46 0.09 -0.92
C -2.03 1.96 1.71
C -1.80 0.34 -2.11
H -2.58 -0.13 -2.71
C 0.01 1.26 0.74
H 2.63 -2.11 -0.36
C 1.19 1.81 1.53
H -2.98 -0.67 0.74
H 1.50 1.08 2.28
O -1.07 0.99 1.64
H -3.16 -2.09 -0.30
H 4.23 -1.47 -0.81
H -1.17 -2.90 -2.33
C 0.35 -0.06 0.03
H -2.41 2.26 0.73
H -2.24 1.20 -1.62
H 0.92 2.73 2.03
C 3.51 -1.60 0.02
C -2.44 -1.48 0.26
H -1.03 0.70 -2.81
O 3.19 -0.34 0.59
C -0.39 -2.36 -1.78
H 0.06 -3.07 -1.08
H -2.03 -2.12 1.05
H 3.98 -2.19 0.81
Si -1.10 -0.89 -0.88
H 0.68 -0.76 0.81
H -0.31 2.01 0.01
S 2.58 2.19 0.45
F -1.47 3.10 2.26
H 1.20 0.68 -1.69
H 3.41 0.70 -1.18
H 0.39 -2.07 -2.49
H -2.70 1.11 3.25
SMILES: CO[C@H]1N[C@H]([Si](C)(C)C)[C@@H](O[C@@H](O)F)CS1

18
C4H8N2O4
O 0.27 -1.45 0.62
O 2.76 -0.76 1.08
N 2.05 0.14 0.69
H -2.38 0.13 -2.86
C 0.13 0.48 -0.90
H -0.46 -2.64 2.08
H -2.27 1.24 -1.48
H -1.20 1.46 -2.89
O -0.77 -0.17 -1.67
H -0.84 -0.91 2.28
H 0.81 -1.52 2.63
C 0.62 -0.20 0.31
C -0.07 -1.63 2.00
O 2.38 1.32 0.58
H 0.18 1.73 0.73
H 0.81 1.16 -1.41
N -0.31 0.89 0.45
C -1.71 0.73 -2.25
SMILES: CO[C@H]1N[C@]1(OC)[N+](=O)[O-]

29
C8H13N3O5
C -0.95 -0.13 0.95
C 0.79 0.69 -2.12
O 1.23 -0.42 2.14
H -0.17 2.05 2.89
C -0.40 -1.17 -1.01
H -1.16 1.46 -0.45
O 0.90 0.06 -3.15
C -0.35 0.90 0.03
N 1.06 2.02 -2.00
H 1.02 -2.76 -2.50
H -0.75 -1.31 -2.03
H -2.64 1.15 1.37
C 0.02 -0.92 1.87
O -0.37 -1.93 2.38
H 1.86 -3.50 -1.11
H 1.55 2.42 -2.79
H 1.32 0.43 1.66
N -1.52 -1.00 -0.06
C 1.41 -2.59 -1.50
O 0.36 -2.26 -0.60
H -1.95 0.43 2.84
H -1.75 -1.91 0.33
H 1.25 2.41 -1.10
C -1.72 0.83 1.85
N 0.35 0.11 -0.93
H -1.17 2.97 1.74
H 2.15 -1.80 -1.54
C -0.69 2.01 1.94
O 0.33 1.79 0.90
SMILES: CO[C@H]1N[C@]2(C(=O)O)CCO[C@H]2N1C(N)=O

29
C8H13N3O5
H -3.16 -0.68 -0.56
O -1.56 2.63 0.41
H -1.90 3.28 1.03
C 2.12 -0.72 -0.78
N 2.39 -0.09 -1.97
C -1.73 1.43 0.98
C -2.41 -0.00 -0.96
C -0.06 0.53 -0.79
H 0.83 -1.96 1.15
H 3.22 -0.45 -2.41
H 0.32 1.55 -0.78
H 2.76 0.30 1.75
N -1.00 -0.92 0.84
H 1.61 0.10 -2.57
C 2.13 -0.19 2.49
N 0.89 -0.41 -0.25
H -1.29 -1.63 -1.85
C -1.32 0.28 0.08
H -2.87 0.92 -1.30
O 2.91 -1.46 -0.21
O -0.43 0.25 -2.13
H 2.46 -1.22 2.61
H -1.45 -0.89 1.74
C -1.58 -0.60 -2.09
O 0.76 -0.14 2.11
C 0.43 -0.95 1.01
H 2.20 0.33 3.44
H -2.05 -0.56 -3.06
O -2.23 1.28 2.07
SMILES: CO[C@H]1N[C@]2(C(=O)O)CCO[C@@H]2N1C(N)=O